Computed proton affinities (isolated molecules, 298.15 K, machine-learned potential, ±2 kJ/mol)

Oc1c[nH]c2cc(Cc3ccccc3)ccc12

ion formed	atom	proton affinity (kJ/mol)
[OH2+]c1c[nH]c2cc(Cc3ccccc3)ccc12	O	776

Oc1c[nH]c2cc(F)ccc12

ion formed	atom	proton affinity (kJ/mol)
[OH2+]c1c[nH]c2cc(F)ccc12	O	754

Oc1ccc2c(-c3ccccc3)c[nH]c2c1

ion formed	atom	proton affinity (kJ/mol)
[OH2+]c1ccc2c(-c3ccccc3)c[nH]c2c1	O	775

Oc1ccc2c(Cc3ccccc3)c[nH]c2c1

ion formed	atom	proton affinity (kJ/mol)
[OH2+]c1ccc2c(Cc3ccccc3)c[nH]c2c1	O	781

Oc1ccc2c(F)c[nH]c2c1

ion formed	atom	proton affinity (kJ/mol)
[OH2+]c1ccc2c(F)c[nH]c2c1	O	759

Oc1ccc2c(S)c[nH]c2c1

ion formed	atom	proton affinity (kJ/mol)
Oc1ccc2c([SH2+])c[nH]c2c1	S	811
[OH2+]c1ccc2c(S)c[nH]c2c1	O	764

Oc1ccc2cc[nH]c2c1

ion formed	atom	proton affinity (kJ/mol)
[OH2+]c1ccc2cc[nH]c2c1	O	773

Sc1c[nH]c2cc(C3CC3)ccc12

ion formed	atom	proton affinity (kJ/mol)
[SH2+]c1c[nH]c2cc(C3CC3)ccc12	S	830